Calculated vibrations (gas phase, harmonic)

**CO[C@]1([C@@H](C)c2ncc(C(=O)O)nn2)[C@H](O)CCN1CC(F)F, C13H18F2N4O4**

Frequencies (harmonic, cm-1): 23, 28, 36, 48, 63, 88, 103, 124, 130, 148, 167, 172, 190, 203, 226, 234, 252, 269, 293, 302, 316, 344, 353, 360, 380, 388, 395, 450, 464, 477, 505, 527, 548, 565, 592, 649, 668, 690, 696, 698, 764, 772, 782, 847, 856, 867, 889, 938, 948, 983, 991, 1015, 1030, 1050, 1057, 1072, 1073, 1091, 1100, 1108, 1131, 1143, 1145, 1155, 1171, 1185, 1209, 1215, 1220, 1241, 1248, 1281, 1295, 1302, 1324, 1334, 1342, 1348, 1363, 1364, 1385, 1408, 1414, 1416, 1417, 1433, 1443, 1457, 1466, 1482, 1486, 1503, 1510, 1520, 1529, 1541, 1564, 1605, 1839, 3033, 3034, 3047, 3052, 3065, 3076, 3082, 3085, 3106, 3126, 3136, 3136, 3144, 3151, 3158, 3201, 3654, 3770
Zero-point energy: 855 kJ/mol
Entropy at 298.15 K (vibrations below 60 cm^-1 counted as 60): 640.6 J/(mol K)
Rotational constants (GHz): 0.479, 0.147, 0.139

**CO[C@]1([C@@H](C)c2ncc(C(=O)O)nn2)[C@@H](O)CCN1CC(F)F, C13H18F2N4O4**

Frequencies (harmonic, cm-1): 25, 32, 43, 62, 74, 101, 109, 114, 128, 148, 156, 179, 180, 197, 208, 225, 244, 266, 280, 293, 304, 322, 352, 391, 393, 438, 463, 480, 485, 498, 535, 553, 565, 597, 606, 659, 667, 682, 693, 701, 731, 763, 779, 834, 854, 876, 904, 941, 956, 988, 996, 1014, 1047, 1066, 1074, 1078, 1086, 1101, 1114, 1122, 1126, 1151, 1157, 1168, 1180, 1182, 1202, 1209, 1237, 1243, 1262, 1270, 1284, 1302, 1312, 1334, 1337, 1345, 1364, 1371, 1378, 1400, 1407, 1425, 1432, 1458, 1461, 1476, 1483, 1488, 1492, 1497, 1504, 1511, 1523, 1527, 1569, 1618, 1837, 2978, 3016, 3025, 3058, 3067, 3071, 3093, 3094, 3108, 3109, 3127, 3132, 3136, 3146, 3170, 3203, 3645, 3661
Zero-point energy: 856 kJ/mol
Entropy at 298.15 K (vibrations below 60 cm^-1 counted as 60): 635.8 J/(mol K)
Rotational constants (GHz): 0.389, 0.203, 0.174

**COC(=O)c1c(C(=O)C(C)=O)nnc2nc(Cl)ncc12, C11H7ClN4O4**

Frequencies (harmonic, cm-1): 26, 38, 47, 56, 83, 109, 125, 127, 138, 160, 168, 185, 226, 246, 267, 293, 303, 330, 373, 394, 415, 436, 468, 501, 533, 548, 590, 595, 636, 698, 714, 743, 753, 793, 814, 849, 899, 917, 950, 976, 982, 1028, 1039, 1065, 1107, 1184, 1186, 1220, 1232, 1266, 1327, 1330, 1374, 1394, 1403, 1425, 1466, 1468, 1472, 1491, 1497, 1506, 1551, 1599, 1630, 1768, 1772, 1775, 3055, 3074, 3129, 3164, 3175, 3194, 3221
Zero-point energy: 467 kJ/mol
Entropy at 298.15 K (vibrations below 60 cm^-1 counted as 60): 578.0 J/(mol K)
Rotational constants (GHz): 0.644, 0.191, 0.156